Computed molecules in contact (isolated molecules, best geometry found, against the relaxed molecules far apart, from a machine-learned potential, ±0.004 eV)

pair: interaction energy (eV), closest contact
O=C(CCl)NO with c1ccsc1: -0.226, H···C 2.79 Å

19
O=C(CCl)NO and c1ccsc1, interaction energy -0.226 eV
O -2.006 0.197 1.296
C -1.549 0.748 0.301
C -0.395 1.709 0.410
Cl -0.030 2.589 -1.096
N -2.020 0.459 -0.921
O -3.148 -0.347 -0.960
H -0.630 2.439 1.178
H 0.495 1.152 0.690
H -1.940 1.083 -1.705
H -3.278 -0.529 -0.009
C 0.834 -1.484 -0.366
C 1.991 -0.771 -0.788
C 2.777 -0.388 0.262
S 2.117 -0.891 1.759
C 0.773 -1.621 0.992
H 0.078 -1.865 -1.035
H 2.226 -0.552 -1.818
H 3.707 0.155 0.233
H -0.001 -2.084 1.579